Conformers, calculated (gas phase, atoms numbered as in the SMILES, hydrogens last, ±0.1 kcal/mol)

CC(=O)CC=C=CCC#N:

conformer: shape | energy above the lowest (kcal/mol)
1: C1-C2-C4-C5 170°; C2-C4-C5-C6 -130°; C6-C7-C8-C9 -121° | 0.00
2: C1-C2-C4-C5 -173°; C2-C4-C5-C6 129°; C6-C7-C8-C9 121° | 0.02
3: C1-C2-C4-C5 -167°; C2-C4-C5-C6 132°; C6-C7-C8-C9 -118° | 0.16
4: C1-C2-C4-C5 -170°; C2-C4-C5-C6 130°; C6-C7-C8-C9 -123° | 0.45

CC(=O)CC=C=CN:

1: C1-C2-C4-C5 -84°; C2-C4-C5-C6 108°; C6-C7-N8-H16 144° | 0.00
2: C1-C2-C4-C5 85°; C2-C4-C5-C6 -112°; C6-C7-N8-H16 -143° | 0.00
3: C1-C2-C4-C5 -86°; C2-C4-C5-C6 104°; C6-C7-N8-H16 -20° | 0.04
4: C1-C2-C4-C5 -166°; C2-C4-C5-C6 130°; C6-C7-N8-H16 17° | 0.20

CC(=O)CC=C=CN(C)C:

1: C1-C2-C4-C5 -86°; C2-C4-C5-C6 111°; C6-C7-N8-C9 -140° | 0.00
2: C1-C2-C4-C5 -84°; C2-C4-C5-C6 111°; C6-C7-N8-C9 140° | 0.00
3: C1-C2-C4-C5 170°; C2-C4-C5-C6 -124°; C6-C7-N8-C9 8° | 0.12
4: C1-C2-C4-C5 -91°; C2-C4-C5-C6 118°; C6-C7-N8-C9 -140° | 0.13
5: C1-C2-C4-C5 -48°; C2-C4-C5-C6 -111°; C6-C7-N8-C9 -140° | 0.85

CC(=O)CC=C=CNC(C)=O:

1: C1-C2-C4-C5 -179°; C2-C4-C5-C6 -121°; C6-C7-N8-C9 -180°; C7-N8-C9-C10 180° | 0.00
2: C1-C2-C4-C5 -175°; C2-C4-C5-C6 -120°; C6-C7-N8-C9 180°; C7-N8-C9-C10 -178° | 0.02
3: C1-C2-C4-C5 -84°; C2-C4-C5-C6 110°; C6-C7-N8-C9 -180°; C7-N8-C9-C10 -178° | 0.26
4: C1-C2-C4-C5 -169°; C2-C4-C5-C6 128°; C6-C7-N8-C9 -178°; C7-N8-C9-C10 178° | 0.37
5: C1-C2-C4-C5 169°; C2-C4-C5-C6 -129°; C6-C7-N8-C9 179°; C7-N8-C9-C10 1° | 2.16

CC(=O)CC=C=Cc1ccco1:

1: C1-C2-C4-C5 -81°; C2-C4-C5-C6 106°; C6-C7-C8-C9 -179° | 0.00
2: C1-C2-C4-C5 -76°; C2-C4-C5-C6 -9°; C6-C7-C8-C9 180° | 0.69
3: C1-C2-C4-C5 -83°; C2-C4-C5-C6 113°; C6-C7-C8-C9 179° | 0.89
4: C1-C2-C4-C5 175°; C2-C4-C5-C6 -125°; C6-C7-C8-C9 3° | 1.07
5: C1-C2-C4-C5 169°; C2-C4-C5-C6 -131°; C6-C7-C8-C9 0° | 1.24

CC(=O)NC=C=CC(=O)O:

1: C1-C2-N4-C5 177°; C2-N4-C5-C6 177°; C6-C7-C8-O9 -3°; C7-C8-O10-H17 -180° | 0.00
2: C1-C2-N4-C5 -175°; C2-N4-C5-C6 -41°; C6-C7-C8-O9 151°; C7-C8-O10-H17 -10°; hydrogen bond O10-H···O3 1.81 Å | 0.09
3: C1-C2-N4-C5 -177°; C2-N4-C5-C6 -39°; C6-C7-C8-O9 150°; C7-C8-O10-H17 -10°; hydrogen bond O10-H···O3 1.82 Å | 0.31
4: C1-C2-N4-C5 -180°; C2-N4-C5-C6 179°; C6-C7-C8-O9 175°; C7-C8-O10-H17 -2° | 1.94
5: C1-C2-N4-C5 -1°; C2-N4-C5-C6 -16°; C6-C7-C8-O9 176°; C7-C8-O10-H17 179° | 2.60